Calculated forces (eV/Å, ±0.009) and positions (Å), distorted molecules. Atoms in the order of the SMILES, hydrogens last

# N#C[C@@H](N)CBr

Energy above the relaxed shape: 2.10 eV

atom Fx Fy Fz x y z
N1 3.30 -0.82 0.30 2.57 -0.17 0.61
C2 -5.11 1.10 -1.00 1.49 0.15 0.56
C3 3.14 -3.77 -7.40 -0.04 0.46 0.34
N4 -5.56 -12.82 1.46 -0.33 1.30 -0.90
C5 -2.65 1.61 0.84 -0.80 -0.93 0.32
Br6 -0.16 0.90 0.92 -0.45 -2.13 -1.21
H7 -2.41 3.54 5.76 -0.31 0.88 1.14
H8 -0.26 0.78 0.81 -0.10 0.70 -1.72
H9 6.21 10.35 -0.20 0.09 2.04 -0.94
H10 3.32 -0.69 -0.79 -2.02 -0.68 0.42
H11 0.18 -0.18 -0.70 -0.57 -1.43 1.27

# C=C/C=C\c1ccncc1

Energy above the relaxed shape: 4.45 eV

atom Fx Fy Fz x y z
C1 -3.11 1.17 -0.85 3.16 -0.35 -1.57
C2 0.20 -1.33 2.39 1.90 -0.06 -1.14
C3 -1.60 -0.74 4.11 0.70 0.24 -1.94
C4 1.61 0.61 -0.55 -0.58 0.26 -1.33
C5 0.63 0.71 -1.47 -0.97 0.09 0.13
C6 0.55 -1.44 1.17 -1.93 0.99 0.60
C7 9.44 -7.70 -9.11 -2.35 0.74 2.02
N8 2.14 -3.37 -0.24 -1.83 -0.06 2.83
C9 -2.37 -3.12 9.65 -0.88 -0.90 2.19
C10 -5.52 8.45 -5.73 -0.40 -0.93 1.04
H11 0.81 -0.03 -1.61 3.25 -0.28 -2.61
H12 1.33 -0.47 1.29 3.98 -0.52 -0.98
H13 -0.16 0.74 -1.56 1.78 -0.24 -0.02
H14 -0.25 0.40 -1.84 0.89 0.47 -2.93
H15 0.81 -0.40 0.01 -1.46 0.63 -1.90
H16 0.31 -1.75 0.81 -2.28 1.92 0.03
H17 -10.44 12.06 6.16 -2.84 1.37 2.30
H18 -0.67 2.01 0.12 -0.54 -1.85 2.76
H19 6.30 -5.81 -2.76 0.28 -1.50 0.79

# C=CO[C@@H](/C=C/OC(C)=O)C1CC1

Energy above the relaxed shape: 0.46 eV

atom Fx Fy Fz x y z
C1 0.22 0.02 -0.26 0.50 3.72 0.68
C2 0.15 1.23 -3.59 0.64 2.39 0.66
O3 0.10 0.37 0.68 0.86 1.75 -0.55
C4 -1.24 0.91 2.03 1.00 0.31 -0.49
C5 1.03 -0.46 0.83 -0.36 -0.28 -0.15
C6 0.84 0.46 -1.46 -0.56 -1.00 0.96
O7 -0.83 -0.52 1.25 -1.75 -1.62 1.14
C8 1.59 0.47 -1.15 -1.89 -2.35 2.33
C9 -0.71 -0.03 -0.09 -3.26 -2.88 2.41
O10 -0.87 0.07 -0.11 -0.96 -2.53 3.07
C11 -0.38 -2.37 0.08 1.54 -0.16 -1.76
C12 2.96 1.73 -0.99 2.49 0.62 -2.53
C13 -1.50 -0.74 -1.39 1.14 0.46 -3.07
H14 -0.05 -0.46 0.30 0.59 4.35 -0.21
H15 -0.06 0.14 0.34 0.32 4.21 1.61
H16 -0.20 -1.50 2.19 0.53 1.78 1.47
H17 0.05 -0.14 -0.37 1.67 0.10 0.36
H18 -0.63 0.14 -0.55 -1.14 -0.14 -0.85
H19 0.05 0.04 0.30 0.22 -1.24 1.66
H20 0.09 -0.25 -0.05 -3.95 -2.04 2.53
H21 0.19 0.27 0.37 -3.53 -3.42 1.49
H22 -0.21 -0.27 0.27 -3.31 -3.53 3.26
H23 -0.11 0.99 -0.09 1.67 -1.26 -1.76
H24 -0.46 0.21 0.59 3.30 0.12 -3.08
H25 -0.32 -1.10 -0.23 2.77 1.64 -2.18
H26 0.37 0.80 1.04 0.94 -0.22 -3.94
H27 -0.09 -0.02 0.06 0.50 1.33 -3.03

# O=C1OC[C@@H](c2ccncc2)[C@@H]1Cl

Energy above the relaxed shape: 9.15 eV

atom Fx Fy Fz x y z
O1 -3.40 0.00 -7.56 1.80 1.47 2.72
C2 5.16 -0.57 7.53 1.30 1.47 1.43
O3 -1.03 -1.09 1.92 2.20 1.27 0.43
C4 -4.18 5.52 0.21 1.59 1.15 -0.82
C5 19.96 -11.90 17.17 -0.11 0.97 -0.65
C6 -4.69 -3.57 -1.73 -0.39 -0.34 -0.37
C7 4.70 7.69 -0.35 0.29 -1.42 0.13
C8 12.87 -5.86 5.57 -0.28 -2.57 0.11
N9 -14.69 -2.66 -4.40 -1.34 -2.97 -0.10
C10 4.05 0.69 1.18 -2.25 -2.00 -0.65
C11 -4.01 -0.21 -0.04 -1.70 -0.70 -0.82
C12 0.51 -4.71 -3.12 -0.07 1.78 1.03
Cl13 -0.60 5.57 -0.71 -0.23 3.33 0.69
H14 1.54 -2.18 -1.38 1.90 0.40 -1.43
H15 -0.35 -1.81 -0.63 1.76 2.22 -1.20
H16 -14.27 15.69 -13.69 -0.55 1.49 -1.06
H17 -0.39 -0.94 0.15 1.32 -1.19 0.41
H18 -1.94 2.54 -1.25 0.54 -3.52 0.58
H19 -0.71 0.06 -0.24 -3.22 -2.36 -0.88
H20 2.01 -1.56 0.38 -2.50 0.12 -1.14
H21 -0.51 -0.72 0.97 -0.88 1.40 1.57

# C=C[C@@H](OC=N)C(F)F

Energy above the relaxed shape: 0.16 eV

atom Fx Fy Fz x y z
C1 -0.02 0.02 0.01 -1.71 1.65 1.05
C2 0.02 0.00 0.00 -0.50 1.10 1.07
C3 0.02 0.01 0.00 -0.09 0.02 0.12
O4 -0.12 -0.01 0.11 1.12 0.45 -0.51
C5 -3.06 -1.48 1.35 1.40 -0.10 -1.70
N6 -0.07 -0.06 0.01 0.68 -1.00 -2.24
C7 0.01 -0.01 -0.03 0.17 -1.30 0.83
F8 -0.01 0.00 0.01 -0.99 -1.75 1.36
F9 0.01 -0.01 0.01 1.04 -1.11 1.86
H10 0.00 -0.01 0.00 -2.46 1.34 0.33
H11 0.00 -0.01 -0.01 -1.99 2.42 1.76
H12 0.00 0.00 0.00 0.24 1.42 1.79
H13 0.01 0.01 0.00 -0.86 -0.16 -0.63
H14 3.21 1.53 -1.47 2.23 0.30 -2.08
H15 0.00 0.01 0.00 1.06 -1.26 -3.14
H16 0.00 0.01 0.01 0.58 -2.05 0.17

# CC(=O)/C(Cc1ccc([N+](=O)[O-])cc1)=N/O

Energy above the relaxed shape: 0.50 eV

atom Fx Fy Fz x y z
C1 -1.77 -1.45 1.65 -2.21 2.72 -1.72
C2 1.28 2.08 -1.37 -1.33 2.32 -0.57
O3 -0.79 -1.04 0.52 -0.32 2.99 -0.38
C4 -2.41 -2.24 -0.30 -1.63 1.15 0.26
C5 0.28 1.33 2.89 -0.73 0.73 1.33
C6 0.35 -0.21 -0.70 0.37 -0.15 0.89
C7 -1.14 -1.96 0.67 0.23 -1.52 0.90
C8 -0.78 1.37 0.31 1.21 -2.40 0.44
C9 0.10 -1.80 0.26 2.34 -1.82 -0.10
N10 0.96 1.35 -0.84 3.39 -2.74 -0.53
O11 -0.24 -0.60 0.21 3.23 -3.94 -0.44
O12 -0.22 -0.39 0.21 4.40 -2.21 -1.01
C13 -0.07 1.71 0.45 2.53 -0.48 -0.16
C14 1.15 -2.02 -0.79 1.53 0.38 0.36
N15 1.34 1.26 0.22 -2.73 0.48 -0.07
O16 0.98 0.78 -0.01 -2.97 -0.63 0.74
H17 0.62 0.93 -0.65 -1.84 3.57 -2.20
H18 0.56 0.01 -0.30 -3.23 2.91 -1.32
H19 0.09 -0.05 -0.43 -2.35 1.86 -2.37
H20 0.28 0.29 -0.88 -1.29 0.26 2.17
H21 -0.42 -0.90 -0.52 -0.28 1.67 1.77
H22 0.85 0.44 -0.42 -0.71 -1.96 1.33
H23 -0.09 -0.39 -0.01 1.12 -3.46 0.50
H24 -0.35 -0.07 -0.01 3.48 -0.08 -0.53
H25 0.12 1.93 0.02 1.69 1.39 0.29
H26 -0.67 -0.38 -0.19 -3.78 -0.95 0.35

# N#CCCC(=O)[C@@H](O)C1CCC1

Energy above the relaxed shape: 1.85 eV

atom Fx Fy Fz x y z
N1 -0.01 0.03 0.01 0.02 5.18 0.50
C2 0.03 -0.09 -0.12 0.13 4.15 1.02
C3 0.02 -0.40 0.30 0.27 2.84 1.64
C4 0.11 2.16 -2.25 0.46 1.75 0.58
C5 -2.27 -2.58 12.40 0.64 0.43 0.97
O6 1.35 1.11 -6.78 0.35 0.20 2.38
C7 0.82 -1.23 -2.17 1.02 -0.77 0.32
O8 -0.10 0.62 -0.03 1.07 -1.95 1.08
C9 0.01 -0.45 -0.55 0.08 -0.91 -0.87
C10 -0.04 0.02 -0.03 0.18 -2.20 -1.72
C11 0.01 -0.02 0.01 -1.36 -2.17 -1.84
C12 -0.02 0.00 0.04 -1.40 -1.25 -0.60
H13 0.04 -0.04 -0.01 -0.61 2.63 2.24
H14 -0.01 -0.05 0.01 1.12 2.86 2.31
H15 -0.05 0.60 -0.36 1.33 1.96 -0.04
H16 -0.03 0.34 -0.25 -0.40 1.73 -0.10
H17 0.19 -0.32 -0.32 2.03 -0.53 -0.05
H18 -0.07 0.24 0.09 0.85 -1.69 1.98
H19 0.01 0.01 -0.01 0.17 -0.03 -1.51
H20 0.01 0.00 0.00 0.77 -2.16 -2.63
H21 0.00 0.01 0.00 0.50 -3.03 -1.09
H22 -0.01 0.01 -0.02 -1.67 -1.63 -2.74
H23 0.01 0.03 0.01 -1.89 -3.11 -1.79
H24 0.01 -0.01 0.01 -2.12 -0.43 -0.59
H25 0.00 0.01 0.02 -1.49 -1.83 0.31

# C=C[C@@H](Br)N/C=C/c1ccccc1

Energy above the relaxed shape: 0.32 eV

atom Fx Fy Fz x y z
C1 2.59 0.27 -0.67 -4.42 -2.09 0.98
C2 -2.62 -0.78 0.65 -3.25 -2.51 0.40
C3 1.53 0.37 -1.10 -2.03 -1.75 0.54
Br4 -0.18 0.15 -0.23 -0.82 -2.82 1.85
N5 -1.06 -0.14 2.02 -1.40 -1.52 -0.72
C6 1.14 0.93 0.48 -0.32 -0.69 -0.84
C7 -0.68 -0.77 -1.43 0.27 0.05 0.14
C8 -0.55 -0.60 0.83 1.36 1.00 -0.15
C9 1.92 1.46 0.20 1.56 1.56 -1.39
C10 -0.96 -0.74 -0.14 2.66 2.46 -1.54
C11 0.32 0.59 -1.32 3.51 2.76 -0.48
C12 -0.33 -0.23 1.06 3.29 2.19 0.74
C13 0.42 -0.40 1.38 2.21 1.33 0.90
H14 -1.29 -0.87 -0.18 -5.29 -2.65 0.91
H15 0.16 -0.06 -0.02 -4.48 -1.16 1.53
H16 0.15 0.99 0.47 -3.24 -3.48 -0.14
H17 -0.15 0.31 0.39 -2.13 -0.81 1.05
H18 0.25 -0.56 -0.91 -1.48 -2.30 -1.31
H19 0.05 0.00 -0.25 0.06 -0.62 -1.84
H20 -0.01 0.08 0.49 -0.03 -0.09 1.16
H21 -0.55 -0.16 -0.72 0.91 1.38 -2.20
H22 0.18 0.12 0.07 2.79 2.90 -2.52
H23 -0.16 -0.17 0.10 4.32 3.46 -0.65
H24 -0.12 -0.08 -0.43 3.91 2.42 1.62
H25 -0.06 0.29 -0.75 2.06 0.87 1.89